Bonds broken and formed, calculated (gas phase, 298.15 K, bond dissociation enthalpies in kcal/mol, machine-learned potential, ±0.6 kcal/mol):

N#Cc1cc(-c2ccccc2)no1 + [H][H] → c1ccc(-c2ccon2)cc1 + C#N; broken C-C in N#Cc1cc(-c2ccccc2)no1 134.4, H-H in [H][H] 104.1; formed C-H in c1ccc(-c2ccon2)cc1 118.7, C-H in C#N 126.3; ΔH 238.5 - 245.0 = -6.5 kcal/mol